Calculated isomers (gas phase, 298.15 K, from a machine-learned potential, ±0.011 eV)

C14H23NO3

| isomer | enthalpy above the lowest of these (eV) |
| --- | --- |
| NC(=O)[C@H]1C[C@H]2C[C@H](COC3CCC3)C[C@H]2CO1 | 0.000 |
| NC(=O)[C@H]1C[C@H]2C[C@@H](COC3CCC3)C[C@H]2CO1 | 0.018 |
| NC(=O)[C@H]1C[C@H]2C[C@@H](COC3CCC3)C[C@@H]2CO1 | 0.023 |
| NC(=O)[C@H]1C[C@H]2C[C@H](COC3CCC3)C[C@@H]2CO1 | 0.024 |

C12H14O2S

| isomer | enthalpy above the lowest of these (eV) |
| --- | --- |
| C=C[C@H](O/C=C/CC(C)=O)c1cccs1 | 0.000 |
| C=C[C@H](O/C=C\CC(C)=O)c1cccs1 | 0.015 |

C10H11FS

| isomer | enthalpy above the lowest of these (eV) |
| --- | --- |
| CSc1cccc(/C=C/CF)c1 | 0.000 |
| CSc1cccc(/C=C\CF)c1 | 0.050 |